Deprotonation enthalpies of O=C(C=CC1CO1)OCCCO, calculated (isolated molecules, 298.15 K, machine-learned potential, ±2 kJ/mol):

ion formed	atom	deprotonation enthalpy (kJ/mol)
O=C(C=CC1CO1)OCCC[O-]	O	1558